# Geometry and vibrations, computed (isolated molecules, Å, at the energy minimum)

## CC[C@@H]1C[C@@H](NCc2ccnnc2)[C@@H]2[C@H](CC[C@H]2C(C)=O)CO1, C18H27N3O2

50
CC[C@@H]1C[C@@H](NCc2ccnnc2)[C@@H]2[C@H](CC[C@H]2C(C)=O)CO1
H -3.14 2.26 1.03
H -3.71 0.62 0.71
H -1.76 -0.88 -0.20
C -0.98 -0.36 0.36
C -0.05 -2.70 0.82
C -0.62 0.98 -1.78
H 0.18 1.42 -2.38
H -1.18 0.31 -2.43
C -1.91 0.09 2.59
H 2.96 -1.60 -2.12
H -1.24 4.59 -3.71
O -0.21 -2.97 -0.36
C 0.52 -3.70 1.79
C -0.40 -1.34 1.38
H 0.91 1.90 0.02
H -0.08 3.29 -3.46
C 3.61 -2.89 -0.52
N 3.86 -3.08 0.77
H -2.33 -1.98 2.09
H -2.82 3.61 -2.10
C -1.59 2.07 -1.33
N 1.11 0.91 0.02
H 0.84 -4.59 1.26
C 2.42 0.70 -0.61
C 2.96 -0.64 -0.20
C -1.62 0.74 1.22
H -1.14 2.69 -0.54
C -1.50 -1.38 2.45
C -2.88 1.31 0.56
H 2.39 0.75 -1.71
C 0.03 0.17 -0.66
H 0.50 -0.71 -1.11
H -1.16 -1.81 3.40
H 1.36 -3.27 2.34
H -2.95 0.20 2.89
H -0.42 4.44 -2.16
H 3.09 1.48 -0.26
H -1.30 0.57 3.36
C 3.16 -1.69 -1.06
H -0.90 1.54 1.36
H -2.40 2.38 -3.28
C -0.87 3.87 -2.98
O -2.78 1.46 -0.84
H -0.25 -3.97 2.52
C -2.00 2.99 -2.47
C 3.24 -0.90 1.15
N 3.67 -2.07 1.62
H 3.10 -0.13 1.90
H 0.50 -0.91 1.82
H 3.78 -3.76 -1.15

Vibrational wavenumbers, cm⁻¹: 23, 33, 40, 49, 63, 73, 91, 107, 120, 123, 126, 142, 162, 189, 193, 221, 240, 274, 303, 308, 340, 359, 376, 378, 388, 390, 428, 468, 486, 502, 548, 566, 589, 609, 620, 640, 677, 698, 759, 774, 784, 799, 824, 846, 863, 876, 893, 906, 934, 944, 958, 964, 970, 977, 992, 995, 1002, 1016, 1026, 1042, 1057, 1062, 1071, 1076, 1091, 1115, 1120, 1121, 1140, 1144, 1152, 1170, 1178, 1192, 1194, 1206, 1235, 1239, 1255, 1259, 1272, 1285, 1289, 1312, 1314, 1321, 1322, 1329, 1337, 1347, 1350, 1357, 1368, 1391, 1395, 1398, 1406, 1409, 1410, 1413, 1419, 1420, 1470, 1473, 1477, 1482, 1495, 1496, 1496, 1503, 1508, 1509, 1513, 1516, 1604, 1642, 1753, 2966, 2970, 2985, 3022, 3026, 3032, 3035, 3040, 3041, 3043, 3048, 3056, 3066, 3073, 3074, 3076, 3086, 3093, 3109, 3109, 3114, 3122, 3160, 3178, 3184, 3200, 3524
Zero-point energy: 1145 kJ/mol
Entropy at 298.15 K (vibrations below 60 cm^-1 counted as 60): 650.5 J/(mol K)
Rotational constants (GHz): 0.406, 0.194, 0.153

## CC(=O)[C@@H]1C[C@@H]2CCSC[C@@H]2CN[C@H]1NC(=O)c1nccnn1, C15H21N5O2S

44
CC(=O)[C@@H]1C[C@@H]2CCSC[C@@H]2CN[C@H]1NC(=O)c1nccnn1
H 1.07 -0.28 1.03
C 1.20 0.72 -2.65
O 0.21 0.69 -3.37
H -0.06 1.67 0.53
H -2.56 1.07 4.30
H -1.56 -1.76 0.76
H -0.46 -2.20 2.06
H 2.13 0.21 -0.93
H -3.71 1.47 0.52
C 3.67 2.40 -4.70
C 0.47 -1.04 0.52
H -3.45 -0.26 0.72
H -0.18 -1.28 -1.54
H -1.56 2.28 -0.14
H 5.72 2.79 -4.11
C 0.07 -0.47 -0.85
N 1.23 0.23 -1.40
C 1.41 -2.20 0.26
H 3.73 2.85 -5.68
H -0.36 0.15 2.80
H -1.82 1.82 2.20
N 4.68 1.83 -2.63
H -1.65 -1.31 4.08
N 2.50 1.88 -4.35
C -1.24 -0.23 2.26
H -2.84 -1.58 2.82
C -1.09 1.39 0.26
C 0.82 -3.56 0.01
H -0.08 -3.50 -0.60
C 2.49 1.35 -3.12
C -3.32 0.71 1.20
O 2.61 -2.01 0.23
N -1.11 0.35 -0.76
C -3.13 0.23 3.91
C -2.22 -0.81 3.30
H 0.53 -4.01 0.96
S -4.35 0.82 2.69
C -0.74 -1.39 1.38
H -1.31 0.72 -1.68
C 4.76 2.37 -3.83
H -3.72 -0.19 4.73
C -1.86 0.97 1.52
H 1.57 -4.19 -0.46
N 3.51 1.30 -2.26

Vibrational wavenumbers, cm⁻¹: 22, 26, 44, 51, 56, 72, 89, 109, 119, 133, 143, 170, 194, 207, 220, 244, 266, 319, 324, 346, 351, 366, 368, 419, 427, 439, 467, 496, 521, 536, 575, 593, 606, 632, 638, 664, 686, 737, 749, 758, 775, 820, 836, 840, 855, 881, 892, 894, 910, 945, 960, 989, 1009, 1010, 1015, 1022, 1030, 1048, 1064, 1069, 1073, 1092, 1108, 1111, 1138, 1156, 1167, 1178, 1191, 1204, 1214, 1217, 1245, 1258, 1269, 1276, 1293, 1309, 1319, 1326, 1338, 1345, 1373, 1377, 1385, 1388, 1390, 1396, 1405, 1409, 1424, 1450, 1469, 1482, 1484, 1485, 1492, 1496, 1501, 1508, 1555, 1576, 1592, 1748, 1761, 2992, 3000, 3022, 3024, 3026, 3029, 3047, 3047, 3049, 3061, 3070, 3075, 3080, 3109, 3111, 3118, 3164, 3181, 3210, 3560, 3569
Zero-point energy: 954 kJ/mol
Entropy at 298.15 K (vibrations below 60 cm^-1 counted as 60): 638.1 J/(mol K)
Rotational constants (GHz): 0.472, 0.115, 0.102

## CC(=O)[C@@H]1C[C@@H]2CCSC[C@H]2CN[C@H]1NC(=O)c1nccnn1, C15H21N5O2S

44
CC(=O)[C@@H]1C[C@@H]2CCSC[C@H]2CN[C@H]1NC(=O)c1nccnn1
H -5.91 4.29 -1.21
N -0.81 -1.47 0.49
H 1.18 -1.93 -1.26
C -5.09 3.84 -0.65
C -3.51 2.29 -0.42
C 4.46 -1.97 1.49
S 3.65 -2.80 2.87
C 0.03 -1.21 1.66
H 0.12 -0.14 1.89
H 2.54 -0.16 0.81
C -2.78 1.07 -0.95
C -0.89 -0.45 -0.52
H 0.77 0.85 -0.13
H 4.17 -1.45 -0.56
C -4.67 4.38 0.57
H 0.33 0.63 -4.30
N -3.08 2.77 0.75
H -1.56 1.24 0.64
H 1.49 -2.29 3.62
O 0.79 2.02 -2.24
N -4.51 2.78 -1.16
C 2.12 -1.84 2.86
H 5.39 -2.51 1.32
H 2.34 -0.81 3.17
H -5.14 5.25 1.01
C 0.49 0.10 -0.87
H -0.45 -1.67 2.52
O -3.12 0.54 -1.99
H 2.35 -0.67 -1.63
N -1.76 0.66 -0.16
H -1.74 -1.77 0.76
C -0.03 0.12 -3.41
H -1.35 -0.90 -1.40
C 1.59 -0.98 -0.91
H 1.25 -2.88 1.20
H 4.73 -0.95 1.80
C 1.42 -1.84 1.51
H 0.30 -0.92 -3.41
C 0.44 0.86 -2.19
N -3.68 3.84 1.26
H 3.38 -2.95 -0.08
H -1.12 0.13 -3.42
C 3.60 -1.93 0.24
C 2.29 -1.17 0.44

Vibrational wavenumbers, cm⁻¹: 13, 22, 29, 45, 56, 72, 98, 119, 123, 153, 156, 176, 185, 220, 238, 258, 272, 291, 315, 336, 359, 367, 378, 402, 424, 447, 467, 478, 489, 514, 562, 577, 594, 609, 631, 638, 694, 711, 732, 745, 768, 784, 822, 835, 860, 865, 892, 898, 914, 953, 978, 1000, 1010, 1024, 1026, 1038, 1056, 1060, 1070, 1074, 1084, 1098, 1112, 1116, 1126, 1144, 1166, 1178, 1189, 1199, 1207, 1232, 1250, 1262, 1272, 1282, 1287, 1316, 1323, 1330, 1334, 1347, 1359, 1377, 1380, 1388, 1395, 1398, 1399, 1416, 1428, 1452, 1468, 1474, 1477, 1482, 1488, 1489, 1495, 1511, 1552, 1577, 1591, 1757, 1765, 2973, 2974, 3018, 3021, 3024, 3035, 3037, 3037, 3050, 3069, 3072, 3079, 3089, 3103, 3106, 3113, 3160, 3183, 3211, 3573, 3583
Zero-point energy: 953 kJ/mol
Entropy at 298.15 K (vibrations below 60 cm^-1 counted as 60): 635.6 J/(mol K)
Rotational constants (GHz): 0.490, 0.111, 0.100